## Computed electron affinities of radicals (gas phase, 298.15 K, machine-learned potential, ±0.6 kcal/mol)

radical: anion, electron affinity (kcal/mol)
- [CH2]S(=O)(=O)c1cccc(C=CCC2CC2)c1: [CH2-]S(=O)(=O)c1cccc(C=CCC2CC2)c1, 54.8
- C=CC([O])=CC(=O)Cc1ccc(C(F)(F)F)cc1: C=CC([O-])=CC(=O)Cc1ccc(C(F)(F)F)cc1, 79.4
- C=CC(O)=CC(=O)[CH]c1ccc(C(F)(F)F)cc1: C=CC(O)=CC(=O)[CH-]c1ccc(C(F)(F)F)cc1, 65.7
- O=S(=O)([N]C1CC1CNc1cnno1)c1ccncc1: O=S(=O)([N-]C1CC1CNc1cnno1)c1ccncc1, 87.3
- O=S(=O)(NC1CC1C[N]c1cnno1)c1ccncc1: O=S(=O)(NC1CC1C[N-]c1cnno1)c1ccncc1, 67.1
- COC(O)([CH]C(=O)O)Cc1ccc(N)cc1: COC(O)([CH-]C(=O)O)Cc1ccc(N)cc1, 54.8
- COC(O)(CC([O])=O)Cc1ccc(N)cc1: COC(O)(CC(=O)[O-])Cc1ccc(N)cc1, 90.8
- COC(O)(CC(=O)O)Cc1ccc([NH])cc1: COC(O)(CC(=O)O)Cc1ccc([NH-])cc1, 45.6
- CC(C)(C)[CH]C(=O)C(=O)CCN: CC(C)(C)[CH-]C(=O)C(=O)CCN, 56.5
- CC(C)(C)CC(=O)C(=O)[CH]CN: CC(C)(C)CC(=O)C(=O)[CH-]CN, 55.7
- NCCOS([O])(=O)=O: NCCOS(=O)(=O)[O-], 105.0
- C=C[C](C=O)NC=COC: C=C[C-](C=O)NC=COC, 38.8
- C=CC(C=O)[N]C=COC: C=CC(C=O)[N-]C=COC, 33.5
- C=CCC([O])=Cc1ccncc1: C=CCC([O-])=Cc1ccncc1, 60.9
- [CH2]C(=O)CCC(Cc1ccccc1)NC(C)=O: [CH2-]C(=O)CCC(Cc1ccccc1)NC(C)=O, 58.6
- CC(=O)[CH]CC(Cc1ccccc1)NC(C)=O: CC(=O)[CH-]CC(Cc1ccccc1)NC(C)=O, 57.8
- CC(=O)CCC(Cc1ccccc1)[N]C(C)=O: CC(=O)CCC(Cc1ccccc1)[N-]C(C)=O, 68.9
- [CH2]C(=O)NC(CCC(C)=O)Cc1ccccc1: [CH2-]C(=O)NC(CCC(C)=O)Cc1ccccc1, 41.1